## Computed bond lengths and angles of OC/C=C\[C@]12CCNC[C@H]1CCS[C@@H]2NO (isolated molecules, atoms numbered as in the SMILES, hydrogens last)

| bond | length (Å) |
| --- | --- |
| O1-C2 | 1.422 |
| C2-C3 | 1.503 |
| C3=C4 | 1.340 |
| C4-C5 | 1.527 |
| C5-C6 | 1.547 |
| C6-C7 | 1.533 |
| C7-N8 | 1.455 |
| N8-C9 | 1.458 |
| C9-C10 | 1.549 |
| C10-C11 | 1.531 |
| C11-C12 | 1.518 |
| C12-S13 | 1.803 |
| S13-C14 | 1.810 |
| C14-N15 | 1.462 |
| N15-O16 | 1.437 |
| C10-C5 | 1.548 |
| C14-C5 | 1.552 |

| angle | value (degrees) |
| --- | --- |
| O1-C2-C3 | 112.3 |
| C2-C3-C4 | 129.2 |
| C3-C4-C5 | 129.3 |
| C4-C5-C6 | 110.9 |
| C4-C5-C10 | 107.6 |
| C4-C5-C14 | 108.4 |
| C6-C5-C10 | 109.8 |
| C6-C5-C14 | 109.2 |
| C10-C5-C14 | 111.0 |
| C5-C6-C7 | 111.8 |
| C6-C7-N8 | 109.0 |
| C7-N8-C9 | 111.1 |
| N8-C9-C10 | 111.4 |
| C9-C10-C11 | 110.5 |